Isomers of C11H10F3NO3 (computed, gas phase, 298.15 K, machine-learned potential, ±0.012 eV)

isomer                            relative enthalpy (eV)
Nc1ccc(COC(=O)/C=C\OC(F)(F)F)cc1  0.139
Nc1ccc(COC(=O)/C=C/OC(F)(F)F)cc1  0.000